# Effects of one substituent (computed, isolated molecules, 298.15 K, machine-learned potential, ±0.5 kcal/mol)

## Bond dissociation enthalpy

| substituent | molecule | product | bond dissociation enthalpy (kcal/mol) |
| --- | --- | --- | --- |
| tert-butyl | CC(C)(C)CSCCN | CC(C)(C)CS[CH]CN + [H] | 93.1 |
| hydroxy | NCCSCO | NC[CH]SCO + [H] | 93.4 |
| hydroxymethyl | NCCSCCO | NC[CH]SCCO + [H] | 93.8 |
| formyl | NCCSCC=O | NC[CH]SCC=O + [H] | 94.2 |
| methoxy | COCSCCN | COCS[CH]CN + [H] | 94.2 |
| methylthio | CSCSCCN | CSCS[CH]CN + [H] | 94.3 |
| mercapto | NCCSCS | NC[CH]SCS + [H] | 94.5 |
| acetamido | CC(=O)NCSCCN | CC(=O)NCS[CH]CN + [H] | 94.5 |

| substituent | molecule | product | bond dissociation enthalpy (kcal/mol) |
| --- | --- | --- | --- |
| tert-butyl | C#Cc1ccnc(C(C)(C)C)c1 | C#Cc1c[c]nc(C(C)(C)C)c1 + [H] | 106.8 |
| aminomethyl | C#Cc1ccnc(CN)c1 | C#Cc1c[c]nc(CN)c1 + [H] | 107.3 |
| benzyl | C#Cc1ccnc(Cc2ccccc2)c1 | C#Cc1c[c]nc(Cc2ccccc2)c1 + [H] | 107.5 |
| methoxycarbonyl | C#Cc1ccnc(C(=O)OC)c1 | C#Cc1c[c]nc(C(=O)OC)c1 + [H] | 107.8 |
| acetyl | C#Cc1ccnc(C(C)=O)c1 | C#Cc1c[c]nc(C(C)=O)c1 + [H] | 108.1 |
| methoxy | C#Cc1ccnc(OC)c1 | C#Cc1c[c]nc(OC)c1 + [H] | 108.3 |
| trifluoromethyl | C#Cc1ccnc(C(F)(F)F)c1 | C#Cc1c[c]nc(C(F)(F)F)c1 + [H] | 108.6 |
| hydroxy | C#Cc1ccnc(O)c1 | C#Cc1c[c]nc(O)c1 + [H] | 108.9 |

## Deprotonation enthalpy

| substituent | molecule | product | deprotonation enthalpy (kcal/mol) |
| --- | --- | --- | --- |
| nitro | CC(C[N+](=O)[O-])CC(F)(F)F | CC([CH-][N+](=O)[O-])CC(F)(F)F | 347.1 |
| formyl | CC(CC=O)CC(F)(F)F | CC([CH-]C=O)CC(F)(F)F | 354.2 |
| acetyl | CC(=O)CC(C)CC(F)(F)F | CC(=O)[CH-]C(C)CC(F)(F)F | 357.1 |
| methylsulfonyl | CC(CC(F)(F)F)CS(C)(=O)=O | CC([CH-]S(C)(=O)=O)CC(F)(F)F | 359.3 |
| carboxy | CC(CC(=O)O)CC(F)(F)F | CC([CH-]C(=O)O)CC(F)(F)F | 359.6 |
| methoxycarbonyl | COC(=O)CC(C)CC(F)(F)F | COC(=O)[CH-]C(C)CC(F)(F)F | 362.6 |
| carbamoyl | CC(CC(N)=O)CC(F)(F)F | CC([CH-]C(N)=O)CC(F)(F)F | 365.4 |
| cyano | CC(CC#N)CC(F)(F)F | CC([CH-]C#N)CC(F)(F)F | 366.6 |